Calculated conformers (gas phase, atoms numbered as in the SMILES, hydrogens last, ±0.1 kcal/mol)

CC(C)/C=C/C=C\C=C\[C@H]1CO1:

conformer,shape,ΔE (kcal/mol)
1,C1-C2-C4-C5 -117°; C4-C5-C6-C7 -178°; C6-C7-C8-C9 179°; C8-C9-C10-C11 152°,0.00
2,C1-C2-C4-C5 -1°; C4-C5-C6-C7 -180°; C6-C7-C8-C9 180°; C8-C9-C10-C11 152°,0.21
3,C1-C2-C4-C5 2°; C4-C5-C6-C7 -179°; C6-C7-C8-C9 179°; C8-C9-C10-C11 152°,0.22
4,C1-C2-C4-C5 -1°; C4-C5-C6-C7 -180°; C6-C7-C8-C9 180°; C8-C9-C10-C11 -68°,0.70
5,C1-C2-C4-C5 121°; C4-C5-C6-C7 -41°; C6-C7-C8-C9 174°; C8-C9-C10-C11 -66°,3.49

CC(C)\C=C/C=C/C=C/[C@H]1CO1:

conformer,shape,ΔE (kcal/mol)
1,C1-C2-C4-C5 125°; C4-C5-C6-C7 179°; C6-C7-C8-C9 179°; C8-C9-C10-C11 152°,0.00
2,C1-C2-C4-C5 122°; C4-C5-C6-C7 -180°; C6-C7-C8-C9 180°; C8-C9-C10-C11 -69°,0.60
3,C1-C2-C4-C5 -62°; C4-C5-C6-C7 179°; C6-C7-C8-C9 179°; C8-C9-C10-C11 -69°,3.56
4,C1-C2-C4-C5 120°; C4-C5-C6-C7 180°; C6-C7-C8-C9 -29°; C8-C9-C10-C11 -69°,3.71
5,C1-C2-C4-C5 107°; C4-C5-C6-C7 -39°; C6-C7-C8-C9 178°; C8-C9-C10-C11 -70°,3.75

CC(C)/C=C/C=C/C=C/CC(=O)O:

conformer,shape,ΔE (kcal/mol)
1,C1-C2-C4-C5 -118°; C4-C5-C6-C7 -179°; C6-C7-C8-C9 -179°; C8-C9-C10-C11 -129°; C9-C10-C11-O12 -11°,0.00
2,C1-C2-C4-C5 -119°; C4-C5-C6-C7 -179°; C6-C7-C8-C9 180°; C8-C9-C10-C11 -116°; C9-C10-C11-O12 121°,0.24
3,C1-C2-C4-C5 -123°; C4-C5-C6-C7 -180°; C6-C7-C8-C9 -180°; C8-C9-C10-C11 130°; C9-C10-C11-O12 13°,0.28
4,C1-C2-C4-C5 -121°; C4-C5-C6-C7 179°; C6-C7-C8-C9 -31°; C8-C9-C10-C11 -130°; C9-C10-C11-O12 -10°,3.04

CC(C)/C=C/C=C\C=C/CC(=O)O:

conformer,shape,ΔE (kcal/mol)
1,C1-C2-C4-C5 118°; C4-C5-C6-C7 179°; C6-C7-C8-C9 -180°; C8-C9-C10-C11 167°; C9-C10-C11-O12 8°,0.00
2,C1-C2-C4-C5 -122°; C4-C5-C6-C7 -180°; C6-C7-C8-C9 -180°; C8-C9-C10-C11 171°; C9-C10-C11-O12 5°,0.21
3,C1-C2-C4-C5 -2°; C4-C5-C6-C7 179°; C6-C7-C8-C9 -179°; C8-C9-C10-C11 164°; C9-C10-C11-O12 6°,0.23
4,C1-C2-C4-C5 120°; C4-C5-C6-C7 -179°; C6-C7-C8-C9 177°; C8-C9-C10-C11 95°; C9-C10-C11-O12 -110°,0.39
5,C1-C2-C4-C5 1°; C4-C5-C6-C7 180°; C6-C7-C8-C9 -177°; C8-C9-C10-C11 -92°; C9-C10-C11-O12 108°,0.60

CC(C)/C=C/C=C/C=C/Cc1ccccc1:

conformer,shape,ΔE (kcal/mol)
1,C1-C2-C4-C5 -117°; C4-C5-C6-C7 -179°; C6-C7-C8-C9 -179°; C8-C9-C10-C11 2°; C9-C10-C11-C12 -89°,0.00
2,C1-C2-C4-C5 -117°; C4-C5-C6-C7 -179°; C6-C7-C8-C9 -179°; C8-C9-C10-C11 122°; C9-C10-C11-C12 -53°,0.09
3,C1-C2-C4-C5 -119°; C4-C5-C6-C7 180°; C6-C7-C8-C9 179°; C8-C9-C10-C11 -121°; C9-C10-C11-C12 -100°,0.22
4,C1-C2-C4-C5 4°; C4-C5-C6-C7 -179°; C6-C7-C8-C9 -179°; C8-C9-C10-C11 1°; C9-C10-C11-C12 -89°,0.30
5,C1-C2-C4-C5 -122°; C4-C5-C6-C7 178°; C6-C7-C8-C9 21°; C8-C9-C10-C11 -124°; C9-C10-C11-C12 -127°,3.28

CC(C)/C=C/C=C\C=C\Cc1ccccc1:

conformer,shape,ΔE (kcal/mol)
1,C1-C2-C4-C5 -120°; C4-C5-C6-C7 179°; C6-C7-C8-C9 -179°; C8-C9-C10-C11 2°; C9-C10-C11-C12 -88°,0.00
2,C1-C2-C4-C5 -118°; C4-C5-C6-C7 -180°; C6-C7-C8-C9 -180°; C8-C9-C10-C11 120°; C9-C10-C11-C12 -52°,0.38
3,C1-C2-C4-C5 -119°; C4-C5-C6-C7 -179°; C6-C7-C8-C9 179°; C8-C9-C10-C11 -121°; C9-C10-C11-C12 78°,0.52
4,C1-C2-C4-C5 0°; C4-C5-C6-C7 178°; C6-C7-C8-C9 -179°; C8-C9-C10-C11 -118°; C9-C10-C11-C12 -120°,0.63